Proton affinities, calculated (isolated molecules, 298.15 K, machine-learned potential, ±1.8 kJ/mol)

**Clc1conc1Cl**

| ion formed | atom | proton affinity (kJ/mol) |
| --- | --- | --- |
| Clc1co[nH+]c1Cl | N | 811.7 |

**Clc1nc(Br)no1**

| ion formed | atom | proton affinity (kJ/mol) |
| --- | --- | --- |
| Clc1[nH+]c(Br)no1 | N | 796.4 |
| Clc1nc(Br)[nH+]o1 | N | 782.5 |

**Clc1nc[nH]n1**

| ion formed | atom | proton affinity (kJ/mol) |
| --- | --- | --- |
| Clc1n[nH]c[nH+]1 | N | 866.7 |
| Clc1nc[nH][nH+]1 | N | 827.0 |

**Clc1nccnn1**

| ion formed | atom | proton affinity (kJ/mol) |
| --- | --- | --- |
| Clc1nccn[nH+]1 | N | 854.3 |
| Clc1ncc[nH+]n1 | N | 840.0 |
| Clc1nncc[nH+]1 | N | 808.3 |

**Clc1ncn[nH]1**

| ion formed | atom | proton affinity (kJ/mol) |
| --- | --- | --- |
| Clc1[nH]nc[nH+]1 | N | 867.4 |
| Clc1nc[nH+][nH]1 | N | 828.2 |

**Clc1ncncn1**

| ion formed | atom | proton affinity (kJ/mol) |
| --- | --- | --- |
| Clc1nc[nH+]cn1 | N | 832.6 |
| Clc1ncnc[nH+]1 | N | 825.1 |

**Clc1ncno1**

| ion formed | atom | proton affinity (kJ/mol) |
| --- | --- | --- |
| Clc1[nH+]cno1 | N | 803.3 |
| Clc1nc[nH+]o1 | N | 780.9 |

**Clc1nnc[nH]1**

| ion formed | atom | proton affinity (kJ/mol) |
| --- | --- | --- |
| Clc1n[nH+]c[nH]1 | N | 893.7 |
| Clc1[nH]cn[nH+]1 | N | 893.2 |